**Reaction energies, calculated (isolated molecules, 298.15 K, ±2 to 5 kJ/mol)**

{"reaction": "N#Cc1cncnn1 + water (O) -> NC(=O)c1cncnn1", "type": "addition of water to the C≡N bond", "heat_of_reaction_kj_per_mol": -112}
{"reaction": "N#Cc1cncnn1 + chlorine (ClCl) -> N#Cc1cnc(Cl)nn1 + hydrogen chloride (Cl)", "type": "chlorination of the aromatic ring", "heat_of_reaction_kj_per_mol": -115}
{"reaction": "N#Cc1cnnc(C#CC(C(=O)O)C(=O)c2ccc(S)nc2)n1 + methylamine (CN) -> CN=C(c1ccc(S)nc1)C(C#Cc1nncc(C#N)n1)C(=O)O + water (O)", "type": "imine formation with methylamine", "heat_of_reaction_kj_per_mol": -11}
{"reaction": "N#Cc1cnnc(C#CC(C(=O)O)C(=O)c2ccc(S)nc2)n1 + methane (C) -> hydrogen cyanide (C#N) + Cc1cnnc(C#CC(C(=O)O)C(=O)c2ccc(S)nc2)n1", "type": "exchange of groups with methane", "heat_of_reaction_kj_per_mol": -4}